# Conformers of CSc1cc(C(F)F)no1, calculated (isolated molecules, atoms numbered as in the SMILES, hydrogens last, ±0.004 eV)

{"conformer": "1", "shape": "C1-S2-C3-C4 1°; C4-C5-C6-F7 58°", "energy_above_the_lowest_ev": 0.000}
{"conformer": "2", "shape": "C1-S2-C3-C4 -179°; C4-C5-C6-F7 58°", "energy_above_the_lowest_ev": 0.004}